## Calculated conformers (isolated molecules, atoms numbered as in the SMILES, hydrogens last, machine-learned potential, ±0.4 kJ/mol)

### C[C@]1(Oc2nncc(S)n2)C[C@@](S)(C(=O)O)NC[C@@H]1NN

| conformer | shape | energy above the lowest (kJ/mol) |
| --- | --- | --- |
| 1 | C1-C2-O3-C4 -58°; C2-O3-C4-N5 168°; C7-C8-S9-H26 179°; C11-C12-S13-H29 91°; C11-C12-C14-O15 -83°; C1 on C2 axial; O3 on C2 equatorial; S13 on C12 axial; C14 on C12 equatorial; N20 on C19 equatorial; hydrogen bond O16-H···N17 1.92 Å | 0.0 |
| 2 | C1-C2-O3-C4 43°; C2-O3-C4-N5 24°; C7-C8-S9-H26 -180°; C11-C12-S13-H29 172°; C11-C12-C14-O15 -13°; C1 on C2 axial; O3 on C2 equatorial; S13 on C12 axial; C14 on C12 equatorial; N20 on C19 equatorial; hydrogen bond N20-H···N5 1.99 Å | 0.7 |
| 3 | C1-C2-O3-C4 -58°; C2-O3-C4-N5 -8°; C7-C8-S9-H26 180°; C11-C12-S13-H29 88°; C11-C12-C14-O15 -84°; C1 on C2 axial; O3 on C2 equatorial; S13 on C12 axial; C14 on C12 equatorial; N20 on C19 equatorial; hydrogen bond O16-H···N17 1.93 Å | 2.7 |
| 4 | C1-C2-O3-C4 39°; C2-O3-C4-N5 24°; C7-C8-S9-H26 -180°; C11-C12-S13-H29 53°; C11-C12-C14-O15 -31°; C1 on C2 axial; O3 on C2 equatorial; S13 on C12 axial; C14 on C12 equatorial; N20 on C19 equatorial; hydrogen bond N20-H···N5 2.02 Å | 11.1 |
| 5 | C1-C2-O3-C4 69°; C2-O3-C4-N5 -1°; C7-C8-S9-H26 179°; C11-C12-S13-H29 -74°; C11-C12-C14-O15 134° | 16.1 |

### CSC/C=C/c1ccc(C#N)cc1

| conformer | shape | energy above the lowest (kJ/mol) |
| --- | --- | --- |
| 1 | C1-S2-C3-C4 67°; S2-C3-C4-C5 -112°; C4-C5-C6-C7 -14° | 0.0 |
| 2 | C1-S2-C3-C4 169°; S2-C3-C4-C5 112°; C4-C5-C6-C7 -173° | 7.0 |
| 3 | C1-S2-C3-C4 -73°; S2-C3-C4-C5 -117°; C4-C5-C6-C7 -17° | 7.8 |
| 4 | C1-S2-C3-C4 -72°; S2-C3-C4-C5 -114°; C4-C5-C6-C7 6° | 8.0 |
| 5 | C1-S2-C3-C4 -177°; S2-C3-C4-C5 4°; C4-C5-C6-C7 -164° | 10.9 |